Proton affinity by substituent (calculated, isolated molecules, 298.15 K, ±0.5 kcal/mol)

substituent	molecule	product	proton affinity (kcal/mol)
ethyl	CCc1cc(C(=O)OC)[nH]n1	CCc1cc(C(=O)OC)[nH][nH+]1	217.4
hydroxymethyl	COC(=O)c1cc(CO)n[nH]1	COC(=O)c1cc(CO)[nH+][nH]1	218.1
carbamoyl	COC(=O)c1cc(C(N)=O)n[nH]1	COC(=O)c1cc(C(N)=O)[nH+][nH]1	208.9
acetamido	COC(=O)c1cc(NC(C)=O)n[nH]1	COC(=O)c1cc(NC(C)=O)[nH+][nH]1	220.9
benzyl	COC(=O)c1cc(Cc2ccccc2)n[nH]1	COC(=O)c1cc(Cc2ccccc2)[nH+][nH]1	220.7
trifluoromethyl	COC(=O)c1cc(C(F)(F)F)n[nH]1	COC(=O)c1cc(C(F)(F)F)[nH+][nH]1	201.1
methyl	COC(=O)c1cc(C)n[nH]1	COC(=O)c1cc(C)[nH+][nH]1	216.0
methylsulfonyl	COC(=O)c1cc(S(C)(=O)=O)n[nH]1	COC(=O)c1cc(S(C)(=O)=O)[nH+][nH]1	204.4